Computed bond dissociation enthalpies (isolated molecules, 298.15 K, some bonds left out, ±0.5 kcal/mol)

COC1CC(OC(C)=O)CO1:

| bond | radicals formed | bond dissociation enthalpy (kcal/mol) |
| --- | --- | --- |
| C-O | [CH3] (methyl radical) + CC(=O)OC1COC([O])C1 | 85.0 |
| C-O | C[O] (methoxy radical) + CC(=O)OC1C[CH]OC1 | 90.1 |
| C-O | COC1C[CH]CO1 + CC([O])=O | 88.6 |
| C-O | COC1CC([O])CO1 + C[C]=O (acetyl radical) | 100.4 |
| C-C | COC1CC(O[C]=O)CO1 + [CH3] (methyl radical) | 94.4 |
| C-H | [CH2]OC1CC(OC(C)=O)CO1 + [H] (hydrogen atom) | 97.7 |
| C-H | CO[C]1CC(OC(C)=O)CO1 + [H] (hydrogen atom) | 97.1 |
| C-H | COC1[CH]C(OC(C)=O)CO1 + [H] (hydrogen atom) | 101.5 |
| C-H | COC1C[C](OC(C)=O)CO1 + [H] (hydrogen atom) | 99.5 |
| C-H | [CH2]C(=O)OC1COC(OC)C1 + [H] (hydrogen atom) | 98.5 |
| C-H | COC1CC(OC(C)=O)[CH]O1 + [H] (hydrogen atom) | 95.0 |

COC1CC(S(C)(=O)=O)CO1:

| bond | radicals formed | bond dissociation enthalpy (kcal/mol) |
| --- | --- | --- |
| C-O | [CH3] (methyl radical) + CS(=O)(=O)C1COC([O])C1 | 85.7 |
| C-O | C[O] (methoxy radical) + CS(=O)(=O)C1C[CH]OC1 | 90.3 |
| C-S | COC1C[CH]CO1 + C[S](=O)=O | 70.6 |
| C-S | COC1CC([S](=O)=O)CO1 + [CH3] (methyl radical) | 72.0 |
| C-H | [CH2]OC1CC(S(C)(=O)=O)CO1 + [H] (hydrogen atom) | 97.9 |
| C-H | CO[C]1CC(S(C)(=O)=O)CO1 + [H] (hydrogen atom) | 96.5 |
| C-H | COC1[CH]C(S(C)(=O)=O)CO1 + [H] (hydrogen atom) | 99.2 |
| C-H | COC1C[C](S(C)(=O)=O)CO1 + [H] (hydrogen atom) | 98.2 |
| C-H | [CH2]S(=O)(=O)C1COC(OC)C1 + [H] (hydrogen atom) | 104.0 |
| C-H | COC1CC(S(C)(=O)=O)[CH]O1 + [H] (hydrogen atom) | 94.2 |

COC1CC(c2ccccc2)CO1:

| bond | radicals formed | bond dissociation enthalpy (kcal/mol) |
| --- | --- | --- |
| C-O | [CH3] (methyl radical) + [O]C1CC(c2ccccc2)CO1 | 84.6 |
| C-O | C[O] (methoxy radical) + [CH]1CC(c2ccccc2)CO1 | 90.3 |
| C-C | COC1C[CH]CO1 + [c]1ccccc1 (phenyl radical) | 101.2 |
| C-H | [CH2]OC1CC(c2ccccc2)CO1 + [H] (hydrogen atom) | 97.4 |
| C-H | CO[C]1CC(c2ccccc2)CO1 + [H] (hydrogen atom) | 96.9 |
| C-H | COC1[CH]C(c2ccccc2)CO1 + [H] (hydrogen atom) | 99.6 |
| C-H | COC1C[C](c2ccccc2)CO1 + [H] (hydrogen atom) | 85.5 |
| C-H | COC1CC(c2[c]cccc2)CO1 + [H] (hydrogen atom) | 112.6 |
| C-H | COC1CC(c2c[c]ccc2)CO1 + [H] (hydrogen atom) | 112.4 |
| C-H | COC1CC(c2cc[c]cc2)CO1 + [H] (hydrogen atom) | 112.9 |
| C-H | COC1CC(c2ccccc2)[CH]O1 + [H] (hydrogen atom) | 96.6 |

COC1CCOC1:

| bond | radicals formed | bond dissociation enthalpy (kcal/mol) |
| --- | --- | --- |
| C-O | [CH3] (methyl radical) + [O]C1CCOC1 | 83.3 |
| C-O | C[O] (methoxy radical) + [CH]1CCOC1 | 84.8 |
| C-H | [CH2]OC1CCOC1 + [H] (hydrogen atom) | 95.6 |
| C-H | CO[C]1CCOC1 + [H] (hydrogen atom) | 95.7 |
| C-H | COC1[CH]COC1 + [H] (hydrogen atom) | 99.5 |
| C-H | COC1C[CH]OC1 + [H] (hydrogen atom) | 94.3 |
| C-H | COC1[CH]OCC1 + [H] (hydrogen atom) | 92.4 |

COC1COC(Br)C1:

| bond | radicals formed | bond dissociation enthalpy (kcal/mol) |
| --- | --- | --- |
| C-O | [CH3] (methyl radical) + [O]C1COC(Br)C1 | 84.6 |
| C-O | C[O] (methoxy radical) + BrC1C[CH]CO1 | 84.7 |
| C-Br | COC1C[CH]OC1 + [Br] (bromine atom) | 69.7 |
| C-H | [CH2]OC1COC(Br)C1 + [H] (hydrogen atom) | 96.3 |
| C-H | CO[C]1COC(Br)C1 + [H] (hydrogen atom) | 96.2 |
| C-H | COC1[CH]OC(Br)C1 + [H] (hydrogen atom) | 96.8 |
| C-H | COC1CO[C](Br)C1 + [H] (hydrogen atom) | 97.3 |

COC1COC(C#N)C1:

| bond | radicals formed | bond dissociation enthalpy (kcal/mol) |
| --- | --- | --- |
| C-O | [CH3] (methyl radical) + N#CC1CC([O])CO1 | 84.6 |
| C-O | C[O] (methoxy radical) + N#CC1C[CH]CO1 | 84.5 |
| C-C | COC1C[CH]OC1 + [C]#N | 112.8 |
| C-H | [CH2]OC1COC(C#N)C1 + [H] (hydrogen atom) | 96.1 |
| C-H | CO[C]1COC(C#N)C1 + [H] (hydrogen atom) | 95.9 |
| C-H | COC1[CH]OC(C#N)C1 + [H] (hydrogen atom) | 94.1 |
| C-H | COC1CO[C](C#N)C1 + [H] (hydrogen atom) | 85.0 |
| C-H | COC1[CH]C(C#N)OC1 + [H] (hydrogen atom) | 101.2 |

COC1COC(C(=O)O)C1:

| bond | radicals formed | bond dissociation enthalpy (kcal/mol) |
| --- | --- | --- |
| C-O | [CH3] (methyl radical) + [O]C1COC(C(=O)O)C1 | 85.7 |
| C-O | C[O] (methoxy radical) + O=C(O)C1C[CH]CO1 | 87.1 |
| C-C | COC1C[CH]OC1 + O=[C]O | 88.9 |
| C-O | COC1COC([C]=O)C1 + [OH] (hydroxyl radical) | 110.8 |
| C-H | [CH2]OC1COC(C(=O)O)C1 + [H] (hydrogen atom) | 97.2 |
| C-H | CO[C]1COC(C(=O)O)C1 + [H] (hydrogen atom) | 98.6 |
| C-H | COC1[CH]OC(C(=O)O)C1 + [H] (hydrogen atom) | 96.4 |
| C-H | COC1CO[C](C(=O)O)C1 + [H] (hydrogen atom) | 86.2 |
| O-H | COC1COC(C([O])=O)C1 + [H] (hydrogen atom) | 111.6 |
| C-H | COC1[CH]C(C(=O)O)OC1 + [H] (hydrogen atom) | 100.8 |

COC1COC(C(C)(C)C)C1:

| bond | radicals formed | bond dissociation enthalpy (kcal/mol) |
| --- | --- | --- |
| C-O | [CH3] (methyl radical) + CC(C)(C)C1CC([O])CO1 | 83.3 |
| C-O | C[O] (methoxy radical) + CC(C)(C)C1C[CH]CO1 | 85.0 |
| C-C | COC1C[CH]OC1 + C[C](C)C (tert-butyl radical) | 83.7 |
| C-C | COC1COC([C](C)C)C1 + [CH3] (methyl radical) | 87.6 |
| C-H | [CH2]OC1COC(C(C)(C)C)C1 + [H] (hydrogen atom) | 95.7 |
| C-H | CO[C]1COC(C(C)(C)C)C1 + [H] (hydrogen atom) | 95.8 |
| C-H | COC1[CH]OC(C(C)(C)C)C1 + [H] (hydrogen atom) | 92.4 |
| C-H | COC1CO[C](C(C)(C)C)C1 + [H] (hydrogen atom) | 93.4 |
| C-H | [CH2]C(C)(C)C1CC(OC)CO1 + [H] (hydrogen atom) | 102.0 |
| C-H | COC1[CH]C(C(C)(C)C)OC1 + [H] (hydrogen atom) | 98.5 |